Relaxed molecules, computed positions (Å). Atoms in no particular order

atom  x (Å)   y (Å)   z (Å)
H1    -1.789  -1.145  3.168
H2    1.338   2.352   -4.252
C3    0.749   -0.986  -2.073
C4    -0.135  -1.972  1.239
S5    -0.759  -3.227  2.161
H6    -0.391  1.273   3.165
H7    -0.411  2.540   -4.320
H8    -1.420  0.418   0.118
H9    -0.493  0.370   4.678
C10   -0.523  0.275   3.587
C11   0.620   -0.635  3.155
C12   0.274   1.307   -2.704
H13   0.822   -0.206  1.100
O14   -1.781  -0.178  3.140
N15   -0.291  -1.979  -0.109
C16   0.443   2.466   -3.646
H17   1.268   -1.918  -2.244
C18   -0.557  1.412   -1.588
H19   0.576   -1.581  3.690
N20   0.566   -0.939  1.742
H21   -1.072  2.345   -1.393
H22   1.575   -0.158  3.375
C23   -0.755  0.338   -0.732
H24   -0.768  -2.793  -0.459
H25   1.571   -0.009  -3.790
C26   -0.092  -0.868  -0.972
C27   0.918   0.093   -2.934
H28   0.514   3.405   -3.101

Bonds of each atom but hydrogen, with their lengths:
C3: H17 1.080, C26 1.390, C27 1.391
C4: S5 1.678, N15 1.357, N20 1.346
S5: C4 1.678
C10: H6 1.092, H9 1.096, C11 1.524, O14 1.410
C11: C10 1.524, H19 1.088, N20 1.446, H22 1.090
C12: C16 1.503, C18 1.395, C27 1.393
O14: H1 0.967, C10 1.410
N15: C4 1.357, H24 1.006, C26 1.421
C16: H2 1.087, H7 1.090, C12 1.503, H28 1.088
C18: C12 1.395, H21 1.083, C23 1.388
N20: C4 1.346, C11 1.446, H13 1.007
C23: H8 1.082, C18 1.388, C26 1.397
C26: C3 1.390, N15 1.421, C23 1.397
C27: C3 1.391, C12 1.393, H25 1.081

Double bond: C4=S5
Aromatic bonds: C3:C26, C3:C27, C12:C18, C12:C27, C18:C23, C23:C26

SMILES: Cc1ccc(NC(=S)NCCO)cc1

Atoms in the order of the SMILES: C16, C12, C18, C23, C26, N15, C4, S5, N20, C11, C10, O14, C3, C27


atom  x (Å)   y (Å)   z (Å)
H1    -2.586  0.986   -4.103
H2    -0.476  0.465   3.613
H3    1.353   -0.532  -1.123
H4    -0.216  -2.348  -0.798
C5    -0.370  0.404   -1.836
Si6   0.949   0.227   3.298
H7    1.701   1.482   3.508
H8    -0.385  1.069   0.780
H9    -1.397  -1.260  -0.085
H10   -1.090  1.719   -4.679
C11   0.288   -1.656  1.241
C12   -0.989  0.938   -2.725
C13   -0.331  -1.472  -0.163
C14   0.368   -0.236  -0.752
H15   0.940   -2.526  1.286
C16   -1.726  1.585   -3.806
C17   1.089   -0.357  1.529
H18   -2.087  2.565   -3.497
H19   -0.501  -1.817  1.977
C20   0.579   0.645   0.486
H21   2.146   -0.547  1.316
H22   1.473   -0.797  4.227
H23   1.269   1.468   0.306

Bonds of each atom but hydrogen, with their lengths:
C5: C12 1.208, C14 1.459
Si6: H2 1.479, H7 1.478, C17 1.868, H22 1.479
C11: C13 1.545, H15 1.088, C17 1.553, H19 1.091
C12: C5 1.208, C16 1.460
C13: H4 1.088, H9 1.090, C11 1.545, C14 1.537
C14: H3 1.093, C5 1.459, C13 1.537, C20 1.534
C16: H1 1.089, H10 1.088, C12 1.460, H18 1.089
C17: Si6 1.868, C11 1.553, C20 1.534, H21 1.095
C20: H8 1.093, C14 1.534, C17 1.534, H23 1.089

Triple bond: C5#C12

C17 [C@H]: H21, Si6, C20 anticlockwise seen from C11

SMILES: CC#C[C@@H]1CC[C@H]([SiH3])C1

Atoms in the order of the SMILES: C16, C12, C5, C14, C13, C11, C17, Si6, C20


atom  x (Å)   y (Å)   z (Å)
H1    2.277   -0.311  -0.629
N2    -2.075  0.140   -0.371
N3    1.892   -0.291  1.409
C4    1.588   0.150   0.074
N5    0.242   -0.157  -0.399
C6    -0.808  0.508   0.120
O7    -0.732  1.334   1.012
H8    0.086   -0.718  -1.217
H9    1.741   -1.286  1.501
H10   -2.670  0.957   -0.408
O11   -2.037  -0.452  -1.661
H12   1.276   0.176   2.062
H13   -2.506  -1.280  -1.533
H14   1.727   1.229   0.041

Bonds of each atom but hydrogen, with their lengths:
N2: C6 1.408, H10 1.011, O11 1.420
N3: C4 1.438, H9 1.011, H12 1.012
C4: H1 1.087, N3 1.438, N5 1.459, H14 1.088
N5: C4 1.459, C6 1.347, H8 1.004
C6: N2 1.408, N5 1.347, O7 1.218
O7: C6 1.218
O11: N2 1.420, H13 0.960

Double bond: C6=O7

SMILES: NCNC(=O)NO

Atoms in the order of the SMILES: N3, C4, N5, C6, O7, N2, O11


atom  x (Å)   y (Å)   z (Å)
H1    1.978   1.176   -2.227
O2    -2.700  0.369   -0.503
H3    0.557   -2.534  3.653
H4    0.841   1.628   2.961
C5    -1.880  -0.776  -0.385
H6    -2.522  -1.639  -0.555
H7    -1.477  -0.869  0.628
H8    -1.186  -0.774  -2.408
C9    0.364   1.057   0.979
C10   1.296   0.337   -2.345
O11   -0.607  1.771   0.899
C12   0.733   -1.566  3.254
H13   2.219   1.002   2.036
C14   1.160   0.867   2.255
C15   0.204   0.381   -1.303
O16   0.878   0.337   -0.014
H17   1.864   -0.589  -2.262
H18   -2.238  1.091   -0.063
C19   -0.751  -0.791  -1.406
H20   -0.182  -1.719  -1.304
C21   0.938   -0.467  2.807
H22   0.856   0.385   -3.339
H23   -0.344  1.320   -1.357

Bonds of each atom but hydrogen, with their lengths:
O2: C5 1.413, H18 0.963
C5: O2 1.413, H6 1.089, H7 1.094, C19 1.522
C9: O11 1.208, C14 1.516, O16 1.330
C10: H1 1.088, C15 1.510, H17 1.089, H22 1.088
O11: C9 1.208
C12: H3 1.062, C21 1.204
C14: H4 1.086, C9 1.516, H13 1.090, C21 1.461
C15: C10 1.510, O16 1.455, C19 1.515, H23 1.089
O16: C9 1.330, C15 1.455
C19: C5 1.522, H8 1.092, C15 1.515, H20 1.093
C21: C12 1.204, C14 1.461

Double bond: C9=O11
Triple bond: C12#C21

C15 [C@@H]: H23, C10, C19 clockwise seen from O16

SMILES: C#CCC(=O)O[C@@H](C)CCO

Atoms in the order of the SMILES: C12, C21, C14, C9, O11, O16, C15, C10, C19, C5, O2


atom  x (Å)   y (Å)   z (Å)
H1    0.859   -0.375  -2.850
H2    1.128   0.721   1.649
H3    2.373   -0.823  -2.043
C4    1.509   -0.164  -1.988
C5    0.408   -1.755  -0.596
C6    -0.312  0.530   -0.606
C7    -0.812  0.585   0.805
H8    -0.108  -1.906  0.350
O9    -2.395  0.360   2.350
H10   -1.143  0.247   -1.268
H11   -0.273  -2.054  -1.407
H12   1.853   0.866   -2.057
C13   0.124   1.070   1.863
N14   -2.022  0.225   1.008
N15   0.828   -0.369  -0.721
H16   -3.309  0.068   2.333
H17   -0.195  0.780   2.855
H18   0.021   1.531   -0.885
H19   1.283   -2.402  -0.622
Cl20  0.178   2.863   1.825

Bonds of each atom but hydrogen, with their lengths:
C4: H1 1.100, H3 1.088, H12 1.088, N15 1.453
C5: H8 1.088, H11 1.100, N15 1.454, H19 1.089
C6: C7 1.498, H10 1.099, N15 1.456, H18 1.091
C7: C6 1.498, C13 1.494, N14 1.279
O9: N14 1.399, H16 0.960
C13: H2 1.084, C7 1.494, H17 1.082, Cl20 1.794
N14: C7 1.279, O9 1.399
N15: C4 1.453, C5 1.454, C6 1.456
Cl20: C13 1.794

Double bond: C7=N14

C7=N14 Z: C13 and O9 on the same side

SMILES: CN(C)C/C(CCl)=N/O

Atoms in the order of the SMILES: C5, N15, C4, C6, C7, C13, Cl20, N14, O9


atom  x (Å)   y (Å)   z (Å)
H1    -1.788  1.423   4.932
H2    1.407   -2.520  -3.852
H3    -0.202  -1.782  -3.991
N4    0.578   -1.726  -2.056
H5    -1.447  1.524   -1.729
H6    1.466   -2.051  -0.191
H7    1.926   1.856   -2.234
H8    -0.942  3.054   0.151
C9    1.388   -2.539  -1.160
C10   -0.896  2.191   0.801
H11   2.404   -2.701  -1.551
H12   -0.868  3.363   2.595
C13   -0.898  0.710   -1.252
H14   0.916   -3.512  -1.029
C15   -0.851  2.363   2.180
C16   -0.801  -0.183  1.099
O17   1.017   1.932   -1.933
C18   1.136   -0.425  -2.199
H19   2.145   -0.345  -2.618
H20   -0.698  -0.874  3.124
H21   -0.778  -1.179  0.676
C22   -0.783  1.268   3.039
H23   -0.020  -3.360  -3.209
H24   -1.386  -0.232  -1.488
C25   -0.875  0.916   0.244
C26   0.438   -2.380  -3.349
C27   -0.774  1.455   4.531
C28   -0.755  -0.008  2.476
H29   -0.341  2.416   4.802
C30   0.479   0.679   -1.832
H31   -0.200  0.670   5.022

Bonds of each atom but hydrogen, with their lengths:
N4: C9 1.456, C18 1.423, C26 1.456
C9: N4 1.456, H6 1.088, H11 1.101, H14 1.089
C10: H8 1.081, C15 1.390, C25 1.392
C13: H5 1.092, H24 1.087, C25 1.510, C30 1.494
C15: C10 1.390, H12 1.083, C22 1.393
C16: H21 1.082, C25 1.394, C28 1.389
O17: H7 0.961, C30 1.367
C18: N4 1.423, H19 1.095, C30 1.336
C22: C15 1.393, C27 1.504, C28 1.395
C25: C10 1.392, C13 1.510, C16 1.394
C26: H2 1.101, H3 1.086, N4 1.456, H23 1.091
C27: H1 1.091, C22 1.504, H29 1.088, H31 1.089
C28: C16 1.389, H20 1.083, C22 1.395
C30: C13 1.494, O17 1.367, C18 1.336

Double bond: C18=C30
Aromatic bonds: C10:C15, C10:C25, C15:C22, C16:C25, C16:C28, C22:C28

C30=C18 E: O17 and N4 on opposite sides

SMILES: Cc1ccc(C/C(O)=C\N(C)C)cc1

Atoms in the order of the SMILES: C27, C22, C15, C10, C25, C13, C30, O17, C18, N4, C26, C9, C16, C28